Proton affinities (computed, gas phase, 298.15 K, from a machine-learned potential, ±0.5 kcal/mol):

C#CCc1ccc(P(C)C)[nH]1:

| ion formed | atom | proton affinity (kcal/mol) |
| --- | --- | --- |
| C#CCc1ccc([PH+](C)C)[nH]1 | P | 231.5 |

C#Cc1ccc(CN)[nH]1:

| ion formed | atom | proton affinity (kcal/mol) |
| --- | --- | --- |
| C#Cc1ccc(C[NH3+])[nH]1 | N | 216.1 |